Enthalpies of homolysis (computed, gas phase, 298.15 K, machine-learned potential, ±0.5 kcal/mol)

C[SiH2]OCBr:

bond	radicals formed	enthalpy of homolysis (kcal/mol)
O-Si	C[SiH2] + [O]CBr	115.0
C-H	[CH2][SiH2]OCBr + hydrogen atom ([H])	101.9
C-O	C[SiH2][O] + [CH2]Br	96.5
C-H	C[SiH2]O[CH]Br + hydrogen atom ([H])	96.0
Si-H	C[SiH]OCBr + hydrogen atom ([H])	94.7
C-Si	methyl radical ([CH3]) + [SiH2]OCBr	93.0
C-Br	[CH2]O[SiH2]C + bromine atom ([Br])	68.7

COS(=O)(=O)OC[Si](C)(C)C:

bond	radicals formed	enthalpy of homolysis (kcal/mol)
C-H	[CH2][Si](C)(C)COS(=O)(=O)OC + hydrogen atom ([H])	101.5
C-H	[CH2]OS(=O)(=O)OC[Si](C)(C)C + hydrogen atom ([H])	101.2
C-H	COS(=O)(=O)O[CH][Si](C)(C)C + hydrogen atom ([H])	95.7
C-Si	COS(=O)(=O)OC[Si](C)C + methyl radical ([CH3])	93.4
C-Si	[CH2]OS(=O)(=O)OC + C[Si](C)C	90.3
C-O	methyl radical ([CH3]) + C[Si](C)(C)COS([O])(=O)=O	87.3
C-O	COS([O])(=O)=O + [CH2][Si](C)(C)C	84.9
O-S	methoxy radical (C[O]) + C[Si](C)(C)CO[S](=O)=O	84.5
O-S	CO[S](=O)=O + C[Si](C)(C)C[O]	76.9

C=CN1CCC(C=O)CC1=O:

bond	radicals formed	enthalpy of homolysis (kcal/mol)
C-H	C=[C]N1CCC(C=O)CC1=O + hydrogen atom ([H])	112.3
C-H	[CH]=CN1CCC(C=O)CC1=O + hydrogen atom ([H])	111.9
C-N	vinyl radical ([CH]=C) + O=CC1CC[N]C(=O)C1	108.0
C-H	C=CN1C[CH]C(C=O)CC1=O + hydrogen atom ([H])	100.2
C-H	C=CN1CCC(C=O)[CH]C1=O + hydrogen atom ([H])	93.6
C-H	C=CN1[CH]CC(C=O)CC1=O + hydrogen atom ([H])	93.0
C-H	C=CN1CCC([C]=O)CC1=O + hydrogen atom ([H])	89.8
C-H	C=CN1CC[C](C=O)CC1=O + hydrogen atom ([H])	87.2
C-C	C=CN1CC[CH]CC1=O + formyl radical ([CH]=O)	82.0

O=C(O)C=CO:

bond	radicals formed	enthalpy of homolysis (kcal/mol)
C-O	[CH]=CC(=O)O + hydroxyl radical ([OH])	119.8
C-H	O=C(O)[C]=CO + hydrogen atom ([H])	117.8
C-C	O=[C]O + [CH]=CO	115.0
O-H	[O]C(=O)C=CO + hydrogen atom ([H])	113.2
C-O	O=[C]C=CO + hydroxyl radical ([OH])	112.1
C-H	O=C(O)C=[C]O + hydrogen atom ([H])	110.4
O-H	[O]C=CC(=O)O + hydrogen atom ([H])	95.1

C1CCC2ONCC2C1:

bond	radicals formed	enthalpy of homolysis (kcal/mol)
C-H	[CH]1CCC2CNOC2C1 + hydrogen atom ([H])	99.6
C-H	[CH]1CCCC2ONCC12 + hydrogen atom ([H])	98.7
C-H	[CH]1CCCC2CNOC12 + hydrogen atom ([H])	98.5
C-H	[CH]1CCC2ONCC2C1 + hydrogen atom ([H])	97.9
C-H	C1CCC2ONC[C]2C1 + hydrogen atom ([H])	96.7
C-H	[CH]1NOC2CCCCC12 + hydrogen atom ([H])	93.9
C-H	C1CCC2CNO[C]2C1 + hydrogen atom ([H])	93.7
N-H	C1CCC2O[N]CC2C1 + hydrogen atom ([H])	77.2

CCCC=CC(=O)COC(C)=O:

bond	radicals formed	enthalpy of homolysis (kcal/mol)
C-H	CCCC=[C]C(=O)COC(C)=O + hydrogen atom ([H])	108.9
C-H	CCC[C]=CC(=O)COC(C)=O + hydrogen atom ([H])	107.0
C-H	[CH2]CCC=CC(=O)COC(C)=O + hydrogen atom ([H])	101.5
C-C	[CH2]CC + [CH]=CC(=O)COC(C)=O	101.4
C-O	CCCC=CC(=O)C[O] + acetyl radical (C[C]=O)	99.3
C-H	C[CH]CC=CC(=O)COC(C)=O + hydrogen atom ([H])	99.1
C-H	[CH2]C(=O)OCC(=O)C=CCCC + hydrogen atom ([H])	98.8
C-C	[CH]=CCCC + CC(=O)OC[C]=O	97.7
C-C	CCCC=CC(=O)CO[C]=O + methyl radical ([CH3])	96.0
C-H	CCCC=CC(=O)[CH]OC(C)=O + hydrogen atom ([H])	91.7
C-C	methyl radical ([CH3]) + [CH2]CC=CC(=O)COC(C)=O	90.4
C-H	CC[CH]C=CC(=O)COC(C)=O + hydrogen atom ([H])	82.5
C-O	[CH2]C(=O)C=CCCC + CC([O])=O	81.2
C-C	CCCC=C[C]=O + [CH2]OC(C)=O	81.0
C-C	ethyl radical ([CH2]C) + [CH2]C=CC(=O)COC(C)=O	72.3